**Bonds broken and formed (computed, gas phase, 298.15 K, bond dissociation enthalpies in kcal/mol, ±0.5 kcal/mol)**

C#CN1CC(C)CC1=O + Br -> CBr + C#CN1CCCC1=O
Broken: C-C in C#CN1CC(C)CC1=O 88.4, Br-H in Br 87.2
Formed: C-Br in CBr 70.2, C-H in C#CN1CCCC1=O 98.2
ΔH = 175.6 - 168.4 = 7.2 kcal/mol

CC(C)C(C)(C)CN(C)C + O -> CO + CC(C)C(C)CN(C)C
Broken: C-C in CC(C)C(C)(C)CN(C)C 83.1, O-H in O 118.6
Formed: C-O in CO 91.8, C-H in CC(C)C(C)CN(C)C 96.2
ΔH = 201.7 - 188.0 = 13.7 kcal/mol